## Calculated electron affinities of radicals (gas phase, 298.15 K, from a machine-learned potential, ±2 kJ/mol)

radical: anion; electron affinity (kJ/mol)
CC(=O)[C]1CC(CO)CO1: CC(=O)[C-]1CC(CO)CO1; 122.9
[CH2]C(=O)C1CC(CO)CO1: [CH2-]C(=O)C1CC(CO)CO1; 213.8
CC(=O)C1CC(C[O])CO1: CC(=O)C1CC(C[O-])CO1; 244.5